## Computed bond dissociation enthalpies (isolated molecules, 298.15 K, ±0.02 eV)

### N#CCCCC(Cl)CN

| bond | radicals formed | bond dissociation enthalpy (eV) |
| --- | --- | --- |
| C-C | [C]#N + [CH2]CCC(Cl)CN | 5.269 |
| C-C | [CH2]C#N + [CH2]CC(Cl)CN | 3.629 |
| C-C | [CH2]CC#N + [CH2]C(Cl)CN | 3.932 |
| C-C | [CH2]CCC#N + NC[CH]Cl | 3.872 |
| C-Cl | N#CCCC[CH]CN + chlorine atom, [Cl] | 3.753 |
| C-C | N#CCCC[CH]Cl + [CH2]N | 3.537 |
| C-N | [CH2]C(Cl)CCCC#N + amino radical, [NH2] | 3.741 |
| C-H | N#C[CH]CCC(Cl)CN + hydrogen atom, [H] | 4.053 |
| C-H | N#CC[CH]CC(Cl)CN + hydrogen atom, [H] | 4.336 |
| C-H | N#CCC[CH]C(Cl)CN + hydrogen atom, [H] | 4.286 |
| C-H | N#CCCC[C](Cl)CN + hydrogen atom, [H] | 4.229 |
| C-H | N#CCCCC(Cl)[CH]N + hydrogen atom, [H] | 3.903 |
| N-H | N#CCCCC(Cl)C[NH] + hydrogen atom, [H] | 4.365 |

### N#Cc1ccc(C(Cl)CCc2ccco2)cc1

| bond | radicals formed | bond dissociation enthalpy (eV) |
| --- | --- | --- |
| C-C | [C]#N + ClC(CCc1ccco1)c1cc[c]cc1 | 5.799 |
| C-C | N#Cc1cc[c]cc1 + Cl[CH]CCc1ccco1 | 4.394 |
| C-Cl | N#Cc1ccc([CH]CCc2ccco2)cc1 + chlorine atom, [Cl] | 3.153 |
| C-C | N#Cc1ccc([CH]Cl)cc1 + [CH2]Cc1ccco1 | 3.400 |
| C-C | [CH2]C(Cl)c1ccc(C#N)cc1 + [CH2]c1ccco1 | 3.304 |
| C-C | [CH2]CC(Cl)c1ccc(C#N)cc1 + [c]1ccco1 | 4.928 |
| C-H | N#Cc1[c]cc(C(Cl)CCc2ccco2)cc1 + hydrogen atom, [H] | 4.966 |
| C-H | N#Cc1c[c]c(C(Cl)CCc2ccco2)cc1 + hydrogen atom, [H] | 4.929 |
| C-H | N#Cc1ccc([C](Cl)CCc2ccco2)cc1 + hydrogen atom, [H] | 3.665 |
| C-H | N#Cc1ccc(C(Cl)[CH]Cc2ccco2)cc1 + hydrogen atom, [H] | 4.302 |
| C-H | N#Cc1ccc(C(Cl)C[CH]c2ccco2)cc1 + hydrogen atom, [H] | 3.669 |
| C-H | N#Cc1ccc(C(Cl)CCc2[c]cco2)cc1 + hydrogen atom, [H] | 5.204 |
| C-H | N#Cc1ccc(C(Cl)CCc2c[c]co2)cc1 + hydrogen atom, [H] | 5.202 |
| C-H | N#Cc1ccc(C(Cl)CCc2cc[c]o2)cc1 + hydrogen atom, [H] | 5.195 |

### NC(=O)CCC(F)Cl

| bond | radicals formed | bond dissociation enthalpy (eV) |
| --- | --- | --- |
| C-N | amino radical, [NH2] + O=[C]CCC(F)Cl | 4.340 |
| C-C | N[C]=O + [CH2]CC(F)Cl | 3.842 |
| C-C | [CH2]C(N)=O + [CH2]C(F)Cl | 3.843 |
| C-C | [CH2]CC(N)=O + F[CH]Cl | 4.060 |
| C-F | NC(=O)CC[CH]Cl + fluorine atom, [F] | 4.879 |
| C-Cl | NC(=O)CC[CH]F + chlorine atom, [Cl] | 3.753 |
| N-H | [NH]C(=O)CCC(F)Cl + hydrogen atom, [H] | 4.892 |
| C-H | NC(=O)[CH]CC(F)Cl + hydrogen atom, [H] | 4.136 |
| C-H | NC(=O)C[CH]C(F)Cl + hydrogen atom, [H] | 4.373 |
| C-H | NC(=O)CC[C](F)Cl + hydrogen atom, [H] | 4.306 |